## Computed reaction energies (gas phase, 298.15 K, machine-learned potential, ±0.6 kcal/mol)

| reaction | type | ΔH (kcal/mol) | ΔG (kcal/mol) |
| --- | --- | --- | --- |
| CCc1nc(C2CC2)c[nH]1 + C ⇌ CC + Cc1nc(C2CC2)c[nH]1 | exchange of groups with methane | 4.2 | 2.9 |
| CCc1nc(CN)c[nH]1 + C ⇌ CCc1nc(C)c[nH]1 + CN | exchange of groups with methane | 4.6 | 2.6 |
| CCc1nc(Cc2ccccc2)c[nH]1 + ClCl ⇌ CCc1nc(Cc2ccccc2Cl)c[nH]1 + Cl | chlorination of the aromatic ring | -29.8 | -28.9 |
| CCc1nc(F)c[nH]1 + ClCl ⇌ Fc1c[nH]c(CCCl)n1 + Cl | chlorination of a saturated carbon | -29.4 | -28.4 |
| CCc1nc(N(C)C)c[nH]1 + O[N+](=O)[O-] ⇌ CCc1nc(N(C)C)c([N+](=O)[O-])[nH]1 + O | nitration of the aromatic ring with nitric acid | -31.0 | -29.4 |
| CCc1nc(N)c[nH]1 + ClCl ⇌ CC(Cl)c1nc(N)c[nH]1 + Cl | chlorination of a saturated carbon | -30.7 | -29.7 |